## Calculated deprotonation enthalpies of C=CCC(O)CC(C)C (gas phase, 298.15 K, ±0.5 kcal/mol)

{"ion_formed": "C=CCC([O-])CC(C)C", "atom": "O", "deprotonation_enthalpy_kcal_per_mol": 368.6}